Conformers (calculated, gas phase, atoms numbered as in the SMILES, hydrogens last, from a machine-learned potential, ±0.1 kcal/mol)

**C=CCCC(=O)N(C)CCO**

conformer: shape, energy above the lowest (kcal/mol)
- 1: C1-C2-C3-C4 119°; C2-C3-C4-C5 177°; C3-C4-C5-O6 -5°; C4-C5-N7-C8 10°; C5-N7-C9-C10 -87°; hydrogen bond O11-H···O6 1.97 Å, 0.00
- 2: C1-C2-C3-C4 0°; C2-C3-C4-C5 -178°; C3-C4-C5-O6 89°; C4-C5-N7-C8 6°; C5-N7-C9-C10 -87°; hydrogen bond O11-H···O6 1.93 Å, 0.53
- 3: C1-C2-C3-C4 -120°; C2-C3-C4-C5 53°; C3-C4-C5-O6 -109°; C4-C5-N7-C8 9°; C5-N7-C9-C10 -86°; hydrogen bond O11-H···O6 1.87 Å, 0.82
- 4: C1-C2-C3-C4 115°; C2-C3-C4-C5 -60°; C3-C4-C5-O6 96°; C4-C5-N7-C8 8°; C5-N7-C9-C10 -87°; hydrogen bond O11-H···O6 1.99 Å, 0.87
- 5: C1-C2-C3-C4 -116°; C2-C3-C4-C5 -70°; C3-C4-C5-O6 -6°; C4-C5-N7-C8 -8°; C5-N7-C9-C10 82°, 1.02

**CP(C)[C@@H]1C[C@H](Sc2ccccc2)C1**

- 1: C1-P2-C4-C5 -57°; C5-C6-S7-C8 -56°; C6-S7-C8-C9 -90°, 0.00
- 2: C1-P2-C4-C5 48°; C5-C6-S7-C8 -54°; C6-S7-C8-C9 -90°, 0.03
- 3: C1-P2-C4-C5 -180°; C5-C6-S7-C8 -56°; C6-S7-C8-C9 -90°, 0.81

**CP(C)[C@@H]1C[C@@H](Sc2ccccc2)C1**

- 1: C1-P2-C4-C5 -81°; C5-C6-S7-C8 55°; C6-S7-C8-C9 90°, 0.00
- 2: C1-P2-C4-C5 179°; C5-C6-S7-C8 -73°; C6-S7-C8-C9 -82°, 0.95
- 3: C1-P2-C4-C5 -80°; C5-C6-S7-C8 -84°; C6-S7-C8-C9 -120°, 1.08
- 4: C1-P2-C4-C5 164°; C5-C6-S7-C8 57°; C6-S7-C8-C9 -90°, 1.15

**CCC(=O)C(=O)CCOC**

- 1: C1-C2-C3-O4 -3°; C2-C3-C5-O6 -28°; C3-C5-C7-C8 -100°; C5-C7-C8-O9 55°; C7-C8-O9-C10 -179°, 0.00
- 2: C1-C2-C3-O4 -110°; C2-C3-C5-O6 27°; C3-C5-C7-C8 51°; C5-C7-C8-O9 45°; C7-C8-O9-C10 -175°, 0.07
- 3: C1-C2-C3-O4 0°; C2-C3-C5-O6 0°; C3-C5-C7-C8 179°; C5-C7-C8-O9 180°; C7-C8-O9-C10 180°, 0.08
- 4: C1-C2-C3-O4 -1°; C2-C3-C5-O6 -29°; C3-C5-C7-C8 -86°; C5-C7-C8-O9 54°; C7-C8-O9-C10 80°, 0.15
- 5: C1-C2-C3-O4 2°; C2-C3-C5-O6 25°; C3-C5-C7-C8 59°; C5-C7-C8-O9 40°; C7-C8-O9-C10 69°, 0.24

**N#CCc1nccc(C(=O)O)n1**

- 1: C2-C3-C4-N5 180°; C7-C8-C9-O10 0°; C8-C9-O11-H17 0°; hydrogen bond O11-H···N12 2.03 Å, 0.00
- 2: C2-C3-C4-N5 -87°; C7-C8-C9-O10 0°; C8-C9-O11-H17 -180°, 3.11
- 3: C2-C3-C4-N5 -85°; C7-C8-C9-O10 -178°; C8-C9-O11-H17 180°, 4.32

**C=CC(C=C)S/C=C\CN**

- 1: C1-C2-C3-C4 -122°; C2-C3-C4-C5 8°; C2-C3-S6-C7 -66°; C3-S6-C7-C8 157°; C7-C8-C9-N10 -135°, 0.00
- 2: C1-C2-C3-C4 116°; C2-C3-C4-C5 -2°; C2-C3-S6-C7 -68°; C3-S6-C7-C8 153°; C7-C8-C9-N10 -140°, 0.00
- 3: C1-C2-C3-C4 128°; C2-C3-C4-C5 -126°; C2-C3-S6-C7 -179°; C3-S6-C7-C8 161°; C7-C8-C9-N10 -136°, 0.21
- 4: C1-C2-C3-C4 -128°; C2-C3-C4-C5 16°; C2-C3-S6-C7 -70°; C3-S6-C7-C8 158°; C7-C8-C9-N10 -140°, 0.25
- 5: C1-C2-C3-C4 -116°; C2-C3-C4-C5 3°; C2-C3-S6-C7 71°; C3-S6-C7-C8 -176°; C7-C8-C9-N10 -129°, 0.81